# Enthalpies of isomers, computed (gas phase, 298.15 K, ±0.2 kcal/mol)

## C10H14N2

isomer	enthalpy above the lowest of these (kcal/mol)
CN(C)/C=C\Cc1ccncc1	4.0
CN(C)/C=C/Cc1ccncc1	0.0

## C6H9BO6

isomer	enthalpy above the lowest of these (kcal/mol)
COC(=O)[C@H]1COC(=O)[C@H]1B(O)O	0.0
COC(=O)[C@H]1COC(=O)[C@@H]1B(O)O	0.0